## Conformers (calculated, gas phase, atoms numbered as in the SMILES, hydrogens last, machine-learned potential, ±0.4 kJ/mol)

### CN[C@H](O)C[C@H]1COCN[C@H]2NCC[C@@H]12

conformer: shape | ΔE (kJ/mol)
- 1: C1-N2-C3-O4 60°; N2-C3-O4-H21 173°; N2-C3-C5-C6 -152°; C3-C5-C6-C7 -67°; hydrogen bond O4-H···O8 1.86 Å | 0.0
- 2: C1-N2-C3-O4 -76°; N2-C3-O4-H21 -43°; N2-C3-C5-C6 177°; C3-C5-C6-C7 63° | 8.7
- 3: C1-N2-C3-O4 -164°; N2-C3-O4-H21 41°; N2-C3-C5-C6 69°; C3-C5-C6-C7 90° | 10.3
- 4: C1-N2-C3-O4 -74°; N2-C3-O4-H21 -46°; N2-C3-C5-C6 -177°; C3-C5-C6-C7 69° | 11.0
- 5: C1-N2-C3-O4 -72°; N2-C3-O4-H21 -46°; N2-C3-C5-C6 61°; C3-C5-C6-C7 150° | 11.9

### CS/N=C/C=C/S(C)(=O)=O

- 1: C1-S2-N3-C4 -180°; N3-C4-C5-C6 180°; C5-C6-S7-C8 113° | 0.0
- 2: C1-S2-N3-C4 -180°; N3-C4-C5-C6 -1°; C5-C6-S7-C8 -114° | 7.7

### CS/N=C/C=C\S(C)(=O)=O

- 1: C1-S2-N3-C4 -180°; N3-C4-C5-C6 178°; C5-C6-S7-C8 -104° | 0.0
- 2: C1-S2-N3-C4 -180°; N3-C4-C5-C6 -180°; C5-C6-S7-C8 -180° | 7.9
- 3: C1-S2-N3-C4 -175°; N3-C4-C5-C6 -32°; C5-C6-S7-C8 83° | 18.0

### C=CO[C@H](/C=C/C(=C)C)C1CCC1

- 1: C1-C2-O3-C4 1°; C2-O3-C4-C5 -76°; O3-C4-C5-C6 135°; C5-C6-C7-C8 180°; O3-C4-C10-C11 -170° | 0.0
- 2: C1-C2-O3-C4 172°; C2-O3-C4-C5 -77°; O3-C4-C5-C6 -9°; C5-C6-C7-C8 -180°; O3-C4-C10-C11 53° | 4.4
- 3: C1-C2-O3-C4 7°; C2-O3-C4-C5 -81°; O3-C4-C5-C6 -9°; C5-C6-C7-C8 -180°; O3-C4-C10-C11 -52° | 4.5
- 4: C1-C2-O3-C4 7°; C2-O3-C4-C5 -80°; O3-C4-C5-C6 -10°; C5-C6-C7-C8 180°; O3-C4-C10-C11 -166° | 5.2
- 5: C1-C2-O3-C4 6°; C2-O3-C4-C5 -79°; O3-C4-C5-C6 -12°; C5-C6-C7-C8 -179°; O3-C4-C10-C11 175° | 6.0

### C=CO[C@H](/C=C\C(=C)C)C1CCC1

- 1: C1-C2-O3-C4 3°; C2-O3-C4-C5 -73°; O3-C4-C5-C6 155°; C5-C6-C7-C8 -55°; O3-C4-C10-C11 -169° | 0.0
- 2: C1-C2-O3-C4 0°; C2-O3-C4-C5 -157°; O3-C4-C5-C6 146°; C5-C6-C7-C8 173°; O3-C4-C10-C11 176° | 1.5
- 3: C1-C2-O3-C4 -168°; C2-O3-C4-C5 -69°; O3-C4-C5-C6 129°; C5-C6-C7-C8 178°; O3-C4-C10-C11 -171° | 1.6
- 4: C1-C2-O3-C4 175°; C2-O3-C4-C5 -69°; O3-C4-C5-C6 143°; C5-C6-C7-C8 178°; O3-C4-C10-C11 54° | 1.6
- 5: C1-C2-O3-C4 -169°; C2-O3-C4-C5 -67°; O3-C4-C5-C6 138°; C5-C6-C7-C8 -59°; O3-C4-C10-C11 -170° | 3.6

### CN(/C=C/N)CF

- 1: C1-N2-C3-C4 129°; C3-C4-N5-H13 139°; C1-N2-C6-F7 -70° | 0.0
- 2: C1-N2-C3-C4 -5°; C3-C4-N5-H13 134°; C1-N2-C6-F7 -68° | 0.1
- 3: C1-N2-C3-C4 124°; C3-C4-N5-H13 -146°; C1-N2-C6-F7 -69° | 2.4
- 4: C1-N2-C3-C4 1°; C3-C4-N5-H13 -11°; C1-N2-C6-F7 -76° | 12.7